Computed isomers of C14H14OS (gas phase, 298.15 K, ±0.7 kcal/mol)

| isomer | relative enthalpy (kcal/mol) |
| --- | --- |
| COc1ccc(CSc2ccccc2)cc1 | 8.9 |
| Cc1ccc(CC(=O)Cc2cccs2)cc1 | 0.0 |
| Cc1ccc(-c2cccc([S@@](C)=O)c2)cc1 | 9.3 |